## Bond dissociation enthalpy by substituent (computed, gas phase, 298.15 K, ±0.019 eV)

| substituent | molecule | product | bond dissociation enthalpy (eV) |
| --- | --- | --- | --- |
| tert-butyl | CC(C)(C)CSCO | CC(C)(C)C[S] + [CH2]O | 3.097 |
| benzyl | OCSCCc1ccccc1 | [CH2]O + [S]CCc1ccccc1 | 3.158 |
| cyclopropyl | OCSCC1CC1 | [CH2]O + [S]CC1CC1 | 3.158 |
| hydroxy | OCSCO | [CH2]O + OC[S] | 3.176 |
| methylthio | CSCSCO | CSC[S] + [CH2]O | 3.179 |
| trifluoromethyl | OCSCC(F)(F)F | [CH2]O + FC(F)(F)C[S] | 3.180 |
| methoxy | COCSCO | COC[S] + [CH2]O | 3.184 |
| formyl | O=CCSCO | O=CC[S] + [CH2]O | 3.185 |
| hydroxymethyl | OCCSCO | OCC[S] + [CH2]O | 3.186 |
| dimethylamino | CN(C)CSCO | CN(C)C[S] + [CH2]O | 3.189 |
| propynyl | CC#CCSCO | CC#CC[S] + [CH2]O | 3.197 |
| bromo | OCSCBr | [CH2]O + [S]CBr | 3.206 |
| acetoxy | CC(=O)OCSCO | CC(=O)OC[S] + [CH2]O | 3.219 |
| phenyl | OCSCc1ccccc1 | [CH2]O + [S]Cc1ccccc1 | 3.220 |
| acetyl | CC(=O)CSCO | CC(=O)C[S] + [CH2]O | 3.231 |
| cyano | N#CCSCO | N#CC[S] + [CH2]O | 3.233 |
| nitro | O=[N+]([O-])CSCO | O=[N+]([O-])C[S] + [CH2]O | 3.250 |
| aminomethyl | NCCSCO | NCC[S] + [CH2]O | 3.254 |
| acetamido | CC(=O)NCSCO | CC(=O)NC[S] + [CH2]O | 3.317 |
| methylsulfonyl | CS(=O)(=O)CSCO | CS(=O)(=O)C[S] + [CH2]O | 3.355 |